Electron affinities of radicals, calculated (isolated molecules, 298.15 K, from a machine-learned potential, ±0.5 kcal/mol)

| radical | anion | electron affinity (kcal/mol) |
| --- | --- | --- |
| CC(=O)ON1CC[C](C(C)=O)C1 | CC(=O)ON1CC[C-](C(C)=O)C1 | 44.4 |
| [CH2]C(=O)ON1CCC(C(C)=O)C1 | [CH2-]C(=O)ON1CCC(C(C)=O)C1 | 47.8 |
| [CH2]C(=O)ON1CCC(C(F)(F)F)C1 | [CH2-]C(=O)ON1CCC(C(F)(F)F)C1 | 48.3 |
| [CH2]C(=O)C1CCN(OC(C)=O)C1 | [CH2-]C(=O)C1CCN(OC(C)=O)C1 | 52.6 |